# Bonds broken and formed (computed, gas phase, 298.15 K, bond dissociation enthalpies in kcal/mol, from a machine-learned potential, ±0.5 kcal/mol)

CC(C)(C)C1CC(C(=O)O)C(=O)O1 + chloromethane (CCl) → methane (C) + CC(C)(CCl)C1CC(C(=O)O)C(=O)O1
Broken: H-C in CC(C)(C)C1CC(C(=O)O)C(=O)O1 102.5, C-Cl in chloromethane (CCl) 83.6
Formed: H-C in methane (C) 104.7, C-Cl in CC(C)(CCl)C1CC(C(=O)O)C(=O)O1 85.5
ΔH = 186.1 - 190.2 = -4.1 kcal/mol

NCN1CC(N)CC1=O + hydrogen fluoride (F) → NF + NCN1CCCC1=O
Broken: N-C in NCN1CC(N)CC1=O 84.9, F-H in hydrogen fluoride (F) 136.3
Formed: N-F in NF 69.7, C-H in NCN1CCCC1=O 98.2
ΔH = 221.2 - 167.9 = 53.3 kcal/mol

N#CCCCCCC(N)=O + hydrogen ([H][H]) → CCCCCC#N + formamide (NC=O)
Broken: C-C in N#CCCCCCC(N)=O 88.8, H-H in hydrogen ([H][H]) 104.1
Formed: C-H in CCCCCC#N 101.6, C-H in formamide (NC=O) 93.8
ΔH = 192.9 - 195.4 = -2.5 kcal/mol

O=C(CCc1ccccc1)OCF + methane (C) → CC(=O)CCc1ccccc1 + OCF
Broken: C-O in O=C(CCc1ccccc1)OCF 94.9, C-H in methane (C) 104.7
Formed: C-C in CC(=O)CCc1ccccc1 84.6, O-H in OCF 104.2
ΔH = 199.6 - 188.8 = 10.8 kcal/mol